Reaction enthalpies from bond strengths (computed, gas phase, 298.15 K, bond dissociation enthalpies in kcal/mol, from a machine-learned potential, ±0.5 kcal/mol):

Cc1nnc(C#N)s1 + [H][H] (hydrogen) → N#Cc1nncs1 + C (methane); broken C-C in Cc1nnc(C#N)s1 108.8, H-H in [H][H] (hydrogen) 104.1; formed C-H in N#Cc1nncs1 114.7, C-H in C (methane) 104.7; ΔH 212.9 - 219.4 = -6.5 kcal/mol

Cc1nnc(C)[nH]1 + N (ammonia) → Cc1nnc(CN)[nH]1 + [H][H] (hydrogen); broken C-H in Cc1nnc(C)[nH]1 91.6, N-H in N (ammonia) 107.2; formed C-N in Cc1nnc(CN)[nH]1 76.5, H-H in [H][H] (hydrogen) 104.1; ΔH 198.8 - 180.6 = 18.2 kcal/mol